## Enthalpies of homolysis (calculated, gas phase, 298.15 K, ±2 kJ/mol)

### CC#CC1=CC(=O)OC1=O

bond: radicals formed | enthalpy of homolysis (kJ/mol)
- C-C: [C]#CC + O=C1[C]=CC(=O)O1 | 612
- C-C: methyl radical, [CH3] + [C]#CC1=CC(=O)OC1=O | 541
- C-H: CC#CC1=[C]C(=O)OC1=O + hydrogen atom, [H] | 501
- C-H: [CH2]C#CC1=CC(=O)OC1=O + hydrogen atom, [H] | 369

### C=COCC=CC

- C-H: [CH]=COCC=CC + hydrogen atom, [H] | 472
- C-H: C=COC[C]=CC + hydrogen atom, [H] | 462
- C-H: C=[C]OCC=CC + hydrogen atom, [H] | 459
- C-H: C=COCC=[C]C + hydrogen atom, [H] | 454
- C-C: [CH]=CCOC=C + methyl radical, [CH3] | 428
- C-O: vinyl radical, [CH]=C + CC=CC[O] | 423
- C-C: [CH2]OC=C + [CH]=CC | 416
- C-H: [CH2]C=CCOC=C + hydrogen atom, [H] | 367
- C-H: C=CO[CH]C=CC + hydrogen atom, [H] | 348
- C-O: C=C[O] + [CH2]C=CC | 212

### [C-]#[N+]C[SiH3]

- Si-H: [C-]#[N+]C[SiH2] + hydrogen atom, [H] | 390
- C-H: [C-]#[N+][CH][SiH3] + hydrogen atom, [H] | 384
- C-Si: [C-]#[N+][CH2] + [SiH3] | 330

### C#CC1CCC(C2CC2)CC1

- C-H: [C]#CC1CCC(C2CC2)CC1 + hydrogen atom, [H] | 556
- C-C: [C]#C + [CH]1CCC(C2CC2)CC1 | 522
- C-H: C#CC1CCC(C2[CH]C2)CC1 + hydrogen atom, [H] | 455
- C-H: C#CC1CCC([C]2CC2)CC1 + hydrogen atom, [H] | 446
- C-H: C#CC1[CH]CC(C2CC2)CC1 + hydrogen atom, [H] | 418
- C-H: C#CC1C[CH]C(C2CC2)CC1 + hydrogen atom, [H] | 416
- C-C: C#CC1CC[CH]CC1 + [CH]1CC1 | 412
- C-H: C#CC1CC[C](C2CC2)CC1 + hydrogen atom, [H] | 404
- C-H: C#C[C]1CCC(C2CC2)CC1 + hydrogen atom, [H] | 365

### CC(=O)NC(N)C(=O)OCC(F)(F)F

- C-F: CC(=O)NC(N)C(=O)OC[C](F)F + fluorine atom, [F] | 532
- N-H: CC(=O)[N]C(N)C(=O)OCC(F)(F)F + hydrogen atom, [H] | 456
- N-H: CC(=O)NC([NH])C(=O)OCC(F)(F)F + hydrogen atom, [H] | 429
- C-O: CC(=O)NC(N)[C]=O + [O]CC(F)(F)F | 420
- C-H: CC(=O)NC(N)C(=O)O[CH]C(F)(F)F + hydrogen atom, [H] | 420
- C-H: [CH2]C(=O)NC(N)C(=O)OCC(F)(F)F + hydrogen atom, [H] | 419
- C-N: acetyl radical, C[C]=O + [NH]C(N)C(=O)OCC(F)(F)F | 408
- C-C: [CH2]OC(=O)C(N)NC(C)=O + F[C](F)F | 401
- C-C: methyl radical, [CH3] + NC(N[C]=O)C(=O)OCC(F)(F)F | 375
- C-O: CC(=O)NC(N)C([O])=O + [CH2]C(F)(F)F | 370
- C-C: CC(=O)N[CH]N + O=[C]OCC(F)(F)F | 365
- C-N: CC([NH])=O + N[CH]C(=O)OCC(F)(F)F | 323
- C-H: CC(=O)N[C](N)C(=O)OCC(F)(F)F + hydrogen atom, [H] | 309
- C-N: CC(=O)N[CH]C(=O)OCC(F)(F)F + amino radical, [NH2] | 300

### CSc1cccc2ccc(C3CC3)cc12

- C-H: CSc1[c]ccc2ccc(C3CC3)cc12 + hydrogen atom, [H] | 473
- C-C: CSc1cccc2cc[c]cc12 + [CH]1CC1 | 473
- C-H: CSc1cc[c]c2ccc(C3CC3)cc12 + hydrogen atom, [H] | 473
- C-H: CSc1cccc2[c]cc(C3CC3)cc12 + hydrogen atom, [H] | 472
- C-H: CSc1c[c]cc2ccc(C3CC3)cc12 + hydrogen atom, [H] | 472
- C-H: CSc1cccc2ccc(C3CC3)[c]c12 + hydrogen atom, [H] | 471
- C-H: CSc1cccc2c[c]c(C3CC3)cc12 + hydrogen atom, [H] | 469
- C-H: CSc1cccc2ccc(C3[CH]C3)cc12 + hydrogen atom, [H] | 453
- C-H: CSc1cccc2ccc([C]3CC3)cc12 + hydrogen atom, [H] | 405
- C-H: [CH2]Sc1cccc2ccc(C3CC3)cc12 + hydrogen atom, [H] | 394
- C-S: C[S] + [c]1cccc2ccc(C3CC3)cc12 | 361
- C-S: methyl radical, [CH3] + [S]c1cccc2ccc(C3CC3)cc12 | 271